Conformers, computed (gas phase, atoms numbered as in the SMILES, hydrogens last, machine-learned potential, ±0.1 kcal/mol)

**C[S@@](=O)NC(=S)Nc1ccccc1**

conformer: shape | ΔE (kcal/mol)
1: C1-S2-N4-C5 91°; S2-N4-C5-S6 -19°; N4-C5-N7-C8 -4°; C5-N7-C8-C9 129° | 0.00
2: C1-S2-N4-C5 91°; S2-N4-C5-S6 -19°; N4-C5-N7-C8 -4°; C5-N7-C8-C9 -127° | 0.13
3: C1-S2-N4-C5 173°; S2-N4-C5-S6 -143°; N4-C5-N7-C8 -178°; C5-N7-C8-C9 -169°; hydrogen bond N7-H···O3 2.07 Å | 0.94
4: C1-S2-N4-C5 169°; S2-N4-C5-S6 -15°; N4-C5-N7-C8 1°; C5-N7-C8-C9 -130° | 1.56
5: C1-S2-N4-C5 160°; S2-N4-C5-S6 135°; N4-C5-N7-C8 -26°; C5-N7-C8-C9 -35° | 1.93

**C[S@@](=O)NC(=S)Nc1ccncc1**

1: C1-S2-N4-C5 176°; S2-N4-C5-S6 -141°; N4-C5-N7-C8 -177°; C5-N7-C8-C9 -176°; hydrogen bond N7-H···O3 2.03 Å | 0.00
2: C1-S2-N4-C5 90°; S2-N4-C5-S6 -17°; N4-C5-N7-C8 -9°; C5-N7-C8-C9 -39° | 0.42
3: C1-S2-N4-C5 92°; S2-N4-C5-S6 -19°; N4-C5-N7-C8 2°; C5-N7-C8-C9 39° | 0.56
4: C1-S2-N4-C5 163°; S2-N4-C5-S6 134°; N4-C5-N7-C8 -31°; C5-N7-C8-C9 162° | 1.83

**C[S@@](=O)NC(N)=S**

1: C1-S2-N4-C5 176°; S2-N4-C5-N6 31°; N4-C5-N6-H12 176°; hydrogen bond N6-H···O3 2.18 Å | 0.00
2: C1-S2-N4-C5 161°; S2-N4-C5-N6 -26°; N4-C5-N6-H12 179° | 0.10
3: C1-S2-N4-C5 92°; S2-N4-C5-N6 160°; N4-C5-N6-H12 13° | 1.59
4: C1-S2-N4-C5 166°; S2-N4-C5-N6 165°; N4-C5-N6-H12 20° | 2.95

**CSNC(=S)NC(C)C**

1: C1-S2-N3-C4 -80°; S2-N3-C4-S5 172°; N3-C4-N6-C7 -175°; C4-N6-C7-C8 -154° | 0.00
2: C1-S2-N3-C4 -80°; S2-N3-C4-S5 169°; N3-C4-N6-C7 -180°; C4-N6-C7-C8 -84° | 0.13
3: C1-S2-N3-C4 -81°; S2-N3-C4-S5 171°; N3-C4-N6-C7 -178°; C4-N6-C7-C8 -65° | 3.38
4: C1-S2-N3-C4 -77°; S2-N3-C4-S5 3°; N3-C4-N6-C7 177°; C4-N6-C7-C8 -81° | 5.58
5: C1-S2-N3-C4 -60°; S2-N3-C4-S5 132°; N3-C4-N6-C7 -29°; C4-N6-C7-C8 132° | 5.87

**CSNC(=S)NO**

1: C1-S2-N3-C4 82°; S2-N3-C4-S5 -177°; N3-C4-N6-O7 170°; C4-N6-O7-H13 5° | 0.00
2: C1-S2-N3-C4 -79°; S2-N3-C4-S5 3°; N3-C4-N6-O7 25°; C4-N6-O7-H13 -127° | 2.45
3: C1-S2-N3-C4 112°; S2-N3-C4-S5 152°; N3-C4-N6-O7 -38°; C4-N6-O7-H13 104° | 4.23

**CSNC(=S)N[N+](=O)[O-]**

1: C1-S2-N3-C4 79°; S2-N3-C4-S5 -4°; N3-C4-N6-N7 8°; C4-N6-N7-O8 172°; hydrogen bond N3-H···O9 1.88 Å | 0.00
2: C1-S2-N3-C4 88°; S2-N3-C4-S5 -163°; N3-C4-N6-N7 65°; C4-N6-N7-O8 161° | 4.22
3: C1-S2-N3-C4 124°; S2-N3-C4-S5 156°; N3-C4-N6-N7 -63°; C4-N6-N7-O8 18° | 4.37
4: C1-S2-N3-C4 86°; S2-N3-C4-S5 178°; N3-C4-N6-N7 169°; C4-N6-N7-O8 39° | 5.18